# Isomers of C10H17FN6 (computed, gas phase, 298.15 K, from a machine-learned potential, ±0.012 eV)

isomer: relative enthalpy (eV)
C[C@@H](N[C@H]1CCCN[C@H]1F)c1ncnc(N)n1: 0.000
C[C@@H](N[C@H]1CCCN[C@@H]1F)c1ncnc(N)n1: 0.007
C[C@@H](N[C@@H]1CCCN[C@H]1F)c1ncnc(N)n1: 0.115
C[C@@H](N[C@@H]1CCCN[C@@H]1F)c1ncnc(N)n1: 0.165